Conformers (calculated, gas phase, atoms numbered as in the SMILES, hydrogens last, ±0.4 kJ/mol)

CC(=O)O[C@@H]1CCC=C[C@H]1Cc1ccccc1

conformer: shape | ΔE (kJ/mol)
1: C1-C2-O4-C5 -178°; C2-O4-C5-C6 -93°; C9-C10-C11-C12 -176°; C10-C11-C12-C13 -108° | 0.0
2: C1-C2-O4-C5 -178°; C2-O4-C5-C6 -90°; C9-C10-C11-C12 -180°; C10-C11-C12-C13 77° | 0.1
3: C1-C2-O4-C5 179°; C2-O4-C5-C6 -83°; C9-C10-C11-C12 -66°; C10-C11-C12-C13 -73° | 1.9
4: C1-C2-O4-C5 178°; C2-O4-C5-C6 -83°; C9-C10-C11-C12 -66°; C10-C11-C12-C13 -76° | 2.2
5: C1-C2-O4-C5 179°; C2-O4-C5-C6 -82°; C9-C10-C11-C12 64°; C10-C11-C12-C13 92° | 2.5

COOC[SiH3]

1: C1-O2-O3-C4 -122°; O2-O3-C4-Si5 -179° | 0.0
2: C1-O2-O3-C4 153°; O2-O3-C4-Si5 -47° | 2.8
3: C1-O2-O3-C4 129°; O2-O3-C4-Si5 52° | 6.2

O=C(O)CCOCBr

1: O1-C2-O3-H9 0°; O1-C2-C4-C5 24°; C2-C4-C5-O6 70°; C4-C5-O6-C7 -163°; C5-O6-C7-Br8 -71° | 0.0
2: O1-C2-O3-H9 0°; O1-C2-C4-C5 7°; C2-C4-C5-O6 -178°; C4-C5-O6-C7 -180°; C5-O6-C7-Br8 73° | 2.9
3: O1-C2-O3-H9 0°; O1-C2-C4-C5 137°; C2-C4-C5-O6 -61°; C4-C5-O6-C7 170°; C5-O6-C7-Br8 71° | 4.2
4: O1-C2-O3-H9 0°; O1-C2-C4-C5 32°; C2-C4-C5-O6 70°; C4-C5-O6-C7 178°; C5-O6-C7-Br8 71° | 5.1
5: O1-C2-O3-H9 -2°; O1-C2-C4-C5 14°; C2-C4-C5-O6 88°; C4-C5-O6-C7 -73°; C5-O6-C7-Br8 92° | 7.1

CN(C)[C@@H](O)CC(=O)CCl

1: C1-N2-C4-O5 162°; N2-C4-O5-H18 -48°; N2-C4-C6-C7 174°; C4-C6-C7-O8 -75°; C6-C7-C9-Cl10 61° | 0.0
2: C1-N2-C4-O5 51°; N2-C4-O5-H18 81°; N2-C4-C6-C7 -56°; C4-C6-C7-O8 -68°; C6-C7-C9-Cl10 45°; hydrogen bond O5-H···O8 2.04 Å | 1.2
3: C1-N2-C4-O5 -57°; N2-C4-O5-H18 -174°; N2-C4-C6-C7 171°; C4-C6-C7-O8 19°; C6-C7-C9-Cl10 72°; hydrogen bond O5-H···O8 2.08 Å | 1.4
4: C1-N2-C4-O5 -53°; N2-C4-O5-H18 -74°; N2-C4-C6-C7 58°; C4-C6-C7-O8 76°; C6-C7-C9-Cl10 -51° | 3.6
5: C1-N2-C4-O5 -61°; N2-C4-O5-H18 -169°; N2-C4-C6-C7 47°; C4-C6-C7-O8 -124°; C6-C7-C9-Cl10 45° | 4.5

CS(=O)(=O)c1ccc(Cc2ccccc2)nc1

1: C1-S2-C5-C6 92°; C7-C8-C9-C10 -90°; C8-C9-C10-C11 103° | 0.0
2: C1-S2-C5-C6 91°; C7-C8-C9-C10 86°; C8-C9-C10-C11 65° | 0.4
3: C1-S2-C5-C6 92°; C7-C8-C9-C10 -69°; C8-C9-C10-C11 111° | 0.4
4: C1-S2-C5-C6 -92°; C7-C8-C9-C10 45°; C8-C9-C10-C11 68° | 0.7
5: C1-S2-C5-C6 -93°; C7-C8-C9-C10 -65°; C8-C9-C10-C11 -64° | 0.9

COC(=O)N(O)[C@@H]1C[C@]1(C)NO

1: C1-O2-C3-O4 -3°; O2-C3-N5-O6 169°; C3-N5-O6-H16 10°; C3-N5-C7-C8 -79°; C8-C9-N11-O12 -157°; hydrogen bond O6-H···O4 1.92 Å; hydrogen bond O12-H···O6 2.11 Å | 0.0
2: C1-O2-C3-O4 0°; O2-C3-N5-O6 20°; C3-N5-O6-H16 -96°; C3-N5-C7-C8 143°; C8-C9-N11-O12 -169°; hydrogen bond O12-H···O4 1.88 Å | 3.9
3: C1-O2-C3-O4 2°; O2-C3-N5-O6 -170°; C3-N5-O6-H16 -10°; C3-N5-C7-C8 166°; C8-C9-N11-O12 -152°; hydrogen bond O6-H···O4 1.95 Å | 7.5
4: C1-O2-C3-O4 3°; O2-C3-N5-O6 -168°; C3-N5-O6-H16 -10°; C3-N5-C7-C8 149°; C8-C9-N11-O12 92°; hydrogen bond O6-H···O4 1.97 Å | 7.7
5: C1-O2-C3-O4 -3°; O2-C3-N5-O6 168°; C3-N5-O6-H16 11°; C3-N5-C7-C8 -78°; C8-C9-N11-O12 61°; hydrogen bond O6-H···O4 1.93 Å | 7.8